# Vibrations (calculated, gas phase, harmonic)

## C=Cc1cc(CO)on1, C6H7NO2

Frequencies (harmonic, cm-1): 59, 101, 132, 160, 210, 251, 322, 421, 509, 587, 615, 626, 742, 765, 816, 939, 947, 1003, 1018, 1021, 1039, 1050, 1104, 1154, 1226, 1258, 1295, 1314, 1427, 1456, 1491, 1520, 1520, 1659, 1694, 3018, 3055, 3157, 3190, 3251, 3293, 3868
Zero-point energy: 3.365 eV
Entropy at 298.15 K (vibrations below 60 cm^-1 counted as 60): 386.6 J/(mol K)
Rotational constants (GHz): 3.611, 1.022, 0.801

## C=Cc1cc(Cl)on1, C5H4ClNO

Frequencies (harmonic, cm-1): 97, 158, 162, 326, 333, 454, 508, 584, 644, 688, 758, 802, 938, 943, 989, 1005, 1017, 1036, 1124, 1258, 1314, 1425, 1475, 1504, 1601, 1693, 3159, 3192, 3253, 3293
Zero-point energy: 2.215 eV
Entropy at 298.15 K (vibrations below 60 cm^-1 counted as 60): 352.3 J/(mol K)
Rotational constants (GHz): 5.279, 0.962, 0.814